**Vibrations, calculated (gas phase, harmonic)**

CC(=O)Oc1ccc2nc(OC(C)=O)[nH]c2c1, C11H10N2O4

Harmonic vibrations (cm^-1): 22, 42, 45, 54, 76, 82, 90, 142, 170, 228, 277, 284, 315, 353, 391, 412, 436, 501, 513, 552, 583, 596, 602, 618, 654, 684, 716, 744, 765, 802, 833, 846, 857, 926, 946, 959, 976, 1019, 1030, 1069, 1070, 1073, 1132, 1152, 1220, 1241, 1254, 1269, 1305, 1328, 1370, 1409, 1414, 1468, 1479, 1480, 1485, 1487, 1491, 1531, 1591, 1642, 1682, 1810, 1821, 3067, 3070, 3142, 3145, 3183, 3188, 3204, 3218, 3224, 3649
Zero-point energy: 126.5 kcal/mol
Entropy at 298.15 K (vibrations below 60 cm^-1 counted as 60): 532.5 J/(mol K)
Rotational constants (GHz): 1.318, 0.205, 0.182

O=C1C[C@H](C(F)(F)F)CN1S, C5H6F3NOS

Harmonic vibrations (cm^-1): 58, 64, 111, 150, 168, 224, 249, 279, 310, 352, 468, 491, 558, 580, 612, 633, 688, 750, 852, 928, 970, 976, 1024, 1070, 1126, 1160, 1189, 1208, 1220, 1252, 1265, 1294, 1304, 1344, 1400, 1437, 1479, 1536, 1807, 2633, 3039, 3075, 3095, 3129, 3153
Zero-point energy: 72.5 kcal/mol
Entropy at 298.15 K (vibrations below 60 cm^-1 counted as 60): 427.7 J/(mol K)
Rotational constants (GHz): 1.974, 0.540, 0.464

O=Cc1ccc(-c2ccncc2)cc1, C12H9NO

Harmonic vibrations (cm^-1): 53, 66, 95, 127, 196, 218, 273, 318, 386, 392, 419, 486, 511, 567, 634, 652, 677, 734, 744, 759, 822, 850, 859, 870, 886, 976, 983, 1001, 1005, 1009, 1023, 1032, 1050, 1092, 1108, 1124, 1189, 1235, 1244, 1248, 1311, 1322, 1335, 1360, 1413, 1435, 1452, 1524, 1555, 1593, 1623, 1645, 1660, 1755, 2933, 3173, 3174, 3176, 3189, 3196, 3199, 3200, 3208
Zero-point energy: 112.0 kcal/mol
Entropy at 298.15 K (vibrations below 60 cm^-1 counted as 60): 435.6 J/(mol K)
Rotational constants (GHz): 2.764, 0.309, 0.285

CC/C(CC(C)C)=N/C, C8H17N

Harmonic vibrations (cm^-1): 57, 79, 90, 129, 162, 205, 217, 239, 266, 299, 331, 349, 375, 435, 437, 536, 670, 795, 818, 840, 885, 932, 970, 975, 979, 1024, 1069, 1074, 1120, 1139, 1155, 1178, 1203, 1236, 1274, 1291, 1324, 1363, 1373, 1384, 1406, 1411, 1422, 1436, 1482, 1489, 1494, 1498, 1503, 1507, 1511, 1514, 1516, 1520, 1715, 3017, 3026, 3027, 3030, 3039, 3041, 3043, 3076, 3088, 3098, 3102, 3104, 3110, 3110, 3114, 3119, 3125
Zero-point energy: 150.1 kcal/mol
Entropy at 298.15 K (vibrations below 60 cm^-1 counted as 60): 437.6 J/(mol K)
Rotational constants (GHz): 1.871, 1.093, 0.854

O[C@H](CF)c1cccs1, C6H7FOS

Harmonic vibrations (cm^-1): 33, 108, 112, 198, 271, 333, 375, 404, 518, 529, 596, 651, 713, 719, 772, 843, 875, 916, 920, 1040, 1061, 1099, 1114, 1136, 1186, 1235, 1269, 1293, 1348, 1380, 1407, 1436, 1488, 1504, 1585, 3018, 3069, 3137, 3207, 3226, 3254, 3815
Zero-point energy: 76.0 kcal/mol
Entropy at 298.15 K (vibrations below 60 cm^-1 counted as 60): 386.4 J/(mol K)
Rotational constants (GHz): 3.143, 0.839, 0.760

COc1ccc2nc(N)[nH]c2c1, C8H9N3O

Harmonic vibrations (cm^-1): 80, 117, 195, 207, 252, 272, 300, 305, 376, 397, 419, 442, 483, 541, 592, 630, 673, 708, 759, 775, 789, 819, 831, 875, 959, 966, 1021, 1077, 1128, 1142, 1183, 1186, 1224, 1248, 1269, 1314, 1348, 1370, 1471, 1491, 1505, 1509, 1519, 1535, 1608, 1637, 1665, 1691, 3013, 3078, 3154, 3200, 3215, 3219, 3552, 3653, 3676
Zero-point energy: 105.3 kcal/mol
Entropy at 298.15 K (vibrations below 60 cm^-1 counted as 60): 408.8 J/(mol K)
Rotational constants (GHz): 2.657, 0.556, 0.461